Geometry, computed (isolated molecules, Å, at the energy minimum)

28
C11H14FNS
C -0.634 -0.892 -1.656
H 0.988 -0.023 4.570
C -0.684 0.789 1.181
H -0.575 2.542 -2.827
H 1.675 -2.210 -1.430
C -0.921 -1.661 0.615
S -0.706 0.433 -3.996
C -0.267 1.819 2.014
F 0.731 2.486 4.032
C 0.097 -0.332 -2.639
C 0.520 0.186 3.620
C 0.100 -0.831 2.768
H -0.580 2.720 -4.595
H 1.462 -2.567 0.290
H -1.710 -0.762 -1.668
H -1.143 1.029 0.232
H 0.903 2.218 -3.767
H 1.176 -0.412 -2.672
C -0.182 2.146 -3.761
N -0.172 -1.688 -0.633
H -0.398 2.857 1.745
H -0.783 -2.619 1.119
H 0.246 -1.863 3.062
C -0.506 -0.547 1.548
H 1.756 -0.899 -0.237
C 1.259 -1.840 -0.495
H -1.977 -1.573 0.360
C 0.327 1.494 3.221
SMILES: CS/C=C/N(C)Cc1ccc(F)cc1

19
C5H10F2O2
C 0.501 2.214 -1.602
C 0.180 -1.663 1.100
C -0.090 -1.140 -0.293
H -0.100 -2.719 1.115
H 0.479 -1.702 -1.041
H -1.096 0.821 -1.782
H -1.155 -1.234 -0.534
H 0.089 0.772 1.577
F 1.854 2.220 -1.617
H 1.246 -1.599 1.320
H 0.168 2.794 -0.742
C -0.600 -0.922 2.175
H -0.545 -1.463 3.118
C -0.016 0.801 -1.605
O 0.283 0.232 -0.356
H 0.468 0.254 -2.419
H -1.657 -0.868 1.887
F 0.078 2.831 -2.735
O -0.086 0.371 2.433
SMILES: OCCCOCC(F)F

15
C6H5NO2S
O 2.966 -0.010 -0.207
C 0.417 -0.395 -0.129
H 0.363 2.032 -1.495
H 2.098 2.441 -1.625
C 1.347 1.910 -1.045
S 1.798 0.171 -1.091
H 1.358 2.236 -0.008
C -3.043 -0.903 -0.041
O -0.828 -0.305 -0.657
C 0.411 -1.013 1.079
H 1.277 -1.211 1.685
C -0.957 -1.328 1.338
N -4.178 -0.927 -0.268
C -1.659 -0.880 0.263
H -1.372 -1.818 2.200
SMILES: C[S@@](=O)c1ccc(C#N)o1

22
C7H11N3Si
N -2.661 -0.119 0.129
C -3.818 -0.797 -0.055
C 2.083 1.625 0.496
H 1.050 -1.172 -2.191
H 1.762 2.480 -0.100
C -1.341 1.409 0.633
C -0.593 0.307 0.156
N -1.467 -0.655 -0.158
H 1.864 1.841 1.543
N -2.635 1.129 0.611
H 2.841 -1.588 0.880
H -1.000 2.368 0.982
C -4.841 -1.404 -0.219
H 3.166 1.542 0.396
H 1.233 -2.293 0.686
Si 1.251 0.053 -0.063
H -5.746 -1.936 -0.368
H 1.563 -1.213 2.040
C 1.772 -1.394 0.986
H 2.654 -0.450 -2.035
H 1.272 0.552 -2.486
C 1.590 -0.284 -1.862
SMILES: C#Cn1ncc([Si](C)(C)C)n1